# Reaction enthalpies from bond strengths (computed, isolated molecules, 298.15 K, bond dissociation enthalpies in kJ/mol, ±2 kJ/mol)

CC(C#N)S(C)=O + chlorine (ClCl) -> CS(=O)C(Cl)C#N + chloromethane (CCl): ΔH -47.8 kJ/mol
  broken: C-C in CC(C#N)S(C)=O 354.3, Cl-Cl in chlorine (ClCl) 242.0
  formed: C-Cl in CS(=O)C(Cl)C#N 294.4, C-Cl in chloromethane (CCl) 349.7

O=CCC[N+](=O)[O-] + hydrogen sulfide (S) -> O=[N+]([O-])CCS + formaldehyde (C=O): ΔH 48.7 kJ/mol
  broken: C-C in O=CCC[N+](=O)[O-] 352.7, S-H in hydrogen sulfide (S) 380.5
  formed: C-S in O=[N+]([O-])CCS 316.0, C-H in formaldehyde (C=O) 368.5